Reaction thermochemistry, calculated (gas phase, 298.15 K, machine-learned potential, ±0.03 eV)

| reaction | reaction enthalpy (eV) | Gibbs energy of reaction (eV) | log10 K |
| --- | --- | --- | --- |
| CCc1ccc(C)s1 + ClCl (chlorine) ⇌ CCc1cc(Cl)c(C)s1 + Cl (hydrogen chloride) | -1.251 | -1.243 | 21.0 |
| CCc1ccc(C)s1 + O[N+](=O)[O-] (nitric acid) ⇌ CCc1sc(C)cc1[N+](=O)[O-] + O (water) | -1.315 | -1.236 | 20.9 |
| CCc1ccc(CN)s1 + O[N+](=O)[O-] (nitric acid) ⇌ CCc1cc([N+](=O)[O-])c(CN)s1 + O (water) | -1.330 | -1.236 | 20.9 |
| CCc1ccc(CN)s1 + C (methane) ⇌ CCc1ccc(C)s1 + CN (methylamine) | 0.183 | 0.095 | -1.6 |
| CCc1ccc(O)s1 + ClCl (chlorine) ⇌ CCc1cc(Cl)c(O)s1 + Cl (hydrogen chloride) | -1.275 | -1.245 | 21.0 |
| CCc1ccc(O)s1 + ClCl (chlorine) ⇌ Oc1ccc(CCCl)s1 + Cl (hydrogen chloride) | -1.241 | -1.228 | 20.8 |
| CN(C)c1ccc(N)s1 + ClCl (chlorine) ⇌ CN(CCl)c1ccc(N)s1 + Cl (hydrogen chloride) | -1.439 | -1.407 | 23.8 |
| CN(C)c1ccc(N)s1 + ClCl (chlorine) ⇌ CN(C)c1sc(N)cc1Cl + Cl (hydrogen chloride) | -1.218 | -1.209 | 20.4 |